Isomers of C7H10O2, computed (gas phase, 298.15 K, machine-learned potential, ±0.008 eV)

isomer: enthalpy above the lowest of these (eV)
CC#C/C=C\[C@H](O)OC: 0.036
CC#C/C=C/[C@H](O)OC: 0.000